## Acidities, calculated (gas phase, 298.15 K, ±2 kJ/mol)

### C=CC1CCC(O)C1

| ion formed | atom | deprotonation enthalpy (kJ/mol) |
| --- | --- | --- |
| C=CC1CCC([O-])C1 | O | 1554.6 |

### CC(=O)C1CCC(F)C1

| ion formed | atom | deprotonation enthalpy (kJ/mol) |
| --- | --- | --- |
| [CH2-]C(=O)C1CCC(F)C1 | C | 1515.9 |
| CC(=O)[C-]1CCC(F)C1 | C | 1527.4 |

### CC(=O)C1CCC(N)C1

| ion formed | atom | deprotonation enthalpy (kJ/mol) |
| --- | --- | --- |
| [CH2-]C(=O)C1CCC(N)C1 | C | 1509.3 |
| CC(=O)[C-]1CCC(N)C1 | C | 1531.3 |
| CC(=O)C1CCC([NH-])C1 | N | 1629.2 |